Geometry (calculated, isolated molecules, Å, at the energy minimum)

32
C10H19BO2
C 0.4486 -1.2433 -0.0841
H 0.2492 1.7276 -1.5927
B -0.9282 2.3844 0.9274
H 1.8419 -0.2595 -1.3561
H 0.7216 -0.3163 -3.4166
H -0.5120 -1.7627 -0.1928
C 1.1076 -1.0661 -1.4465
C 1.3171 -2.0200 0.9052
C 0.1509 -0.7720 -2.6044
C -0.8645 1.0150 0.1395
H 1.1854 0.5895 0.6385
H -1.1200 -0.5525 2.2409
H 1.3521 -3.0865 0.6838
C 0.7283 -1.7101 2.2902
H -1.8358 0.5243 0.2763
O -2.1215 3.0387 1.0003
H -1.4555 2.1193 -1.6046
C -1.0444 0.1217 -2.2670
C 0.2116 0.0726 0.6717
H 0.2393 0.3704 2.8467
H -1.4772 0.4699 -3.2064
H 0.0543 -2.5052 2.6065
H 2.3410 -1.6413 0.8351
H -2.0366 3.8790 1.4567
H 1.5048 -1.6329 3.0494
H 1.6806 -1.9633 -1.6928
C -0.7445 1.3251 -1.3680
H -0.2338 -1.7154 -2.9981
H 0.9551 2.4739 1.4262
H -1.8222 -0.4734 -1.7828
C -0.0482 -0.3850 2.1152
O 0.1549 2.9938 1.5032

Structure: OB(O)[C@H]1CCCC[C@H]2CCC[C@@H]21

32
C10H19BO2
H -2.3500 0.0900 0.2922
H -0.7250 -1.6048 -1.6112
H 2.9608 0.9182 0.9233
H 1.0902 -2.7348 -0.7251
C -0.7143 -2.4200 0.3672
C 0.8127 -2.4921 0.3055
C -0.2760 0.4888 0.5211
H -0.4050 0.0883 1.5331
H 2.3781 1.7477 -0.5101
H 1.1551 -3.3284 0.9194
H -0.2446 2.4960 -0.3077
H 1.1290 -0.0977 -1.0270
C 1.5733 -1.2409 0.7351
H -0.9802 2.4214 1.2955
C -1.4530 -0.0192 -0.3311
H -0.9484 1.3546 -3.3661
B -1.6433 0.8622 -1.6293
H -1.0450 -2.1172 1.3650
H -2.3209 -1.8776 -0.9641
C 1.2124 2.2047 1.2458
H -3.2792 1.7657 -1.0711
O -2.6766 1.7431 -1.8140
H 1.5639 3.2344 1.2000
H 1.2201 1.8979 2.2943
C -0.1856 2.0097 0.6717
H -1.0968 -3.4313 0.2150
C 2.0596 1.2447 0.4039
O -0.7317 0.7652 -2.6400
H 2.6362 -1.4053 0.5394
H 1.4769 -1.1061 1.8183
C 1.1330 0.0525 0.0549
C -1.3258 -1.5098 -0.7036

Structure: OB(O)[C@H]1CCCC[C@@H]2CCC[C@H]21

25
C7H15BO2
H 1.8039 0.0925 -1.3577
H 2.2726 -0.1734 0.2998
C -1.0729 -0.5091 -0.5869
H 0.2988 2.6905 1.6647
C 0.3297 -0.9759 -0.1679
O 0.3223 -2.6899 -2.1224
C 0.1262 1.7024 1.2349
H 0.4899 1.9767 -0.8546
H -1.8048 -0.4615 1.4166
H -0.4058 -2.1439 -2.4184
H -1.9450 1.9207 1.7750
H -2.8999 0.2539 0.2555
C -1.8463 0.1858 0.5355
B 0.8361 -2.2707 -0.9319
H 0.4105 0.9795 2.0056
C 1.0133 1.5406 -0.0000
H 0.2721 -1.2232 0.8992
H -1.6675 -1.3758 -0.8907
C 1.4244 0.1044 -0.3315
H -1.0125 0.1456 -1.4631
O 1.8698 -3.0316 -0.4664
H 2.2096 -2.7169 0.3702
C -1.3625 1.5802 0.9162
H 1.9260 2.1271 0.1194
H -1.5881 2.2720 0.0989

Structure: OB(O)C1CCCCCC1